# Reaction enthalpies from bond strengths, calculated (isolated molecules, 298.15 K, bond dissociation enthalpies in kJ/mol, ±2 kJ/mol)

CC(=O)CC(O)CN + OO → CC(=O)CC(O)(O)CN + O
Broken: C-H in CC(=O)CC(O)CN 393.3, O-O in OO 209.5
Formed: C-O in CC(=O)CC(O)(O)CN 426.9, H-O in O 496.4
ΔH = 602.8 - 923.3 = -320.5 kJ/mol

CN1CCOC(C#N)C1 + CCl → CCN1CCOC(C#N)C1 + Cl
Broken: C-H in CN1CCOC(C#N)C1 391.7, C-Cl in CCl 349.7
Formed: C-C in CCN1CCOC(C#N)C1 345.5, H-Cl in Cl 431.1
ΔH = 741.4 - 776.6 = -35.2 kJ/mol

OCc1ccoc1 + ClCl → Clc1ccoc1 + OCCl
Broken: C-C in OCc1ccoc1 444.9, Cl-Cl in ClCl 242.0
Formed: C-Cl in Clc1ccoc1 421.1, C-Cl in OCCl 348.1
ΔH = 686.9 - 769.2 = -82.3 kJ/mol

ClC1C=N1 + O → OC1(Cl)C=N1 + [H][H]
Broken: C-H in ClC1C=N1 432.8, O-H in O 496.4
Formed: C-O in OC1(Cl)C=N1 432.0, H-H in [H][H] 435.4
ΔH = 929.2 - 867.4 = 61.8 kJ/mol

CC(Cc1ccccc1)CC(C)(C)C + ClCl → CC(Cc1ccccc1Cl)CC(C)(C)C + Cl
Broken: C-H in CC(Cc1ccccc1)CC(C)(C)C 466.7, Cl-Cl in ClCl 242.0
Formed: C-Cl in CC(Cc1ccccc1Cl)CC(C)(C)C 408.6, H-Cl in Cl 431.1
ΔH = 708.7 - 839.7 = -131.0 kJ/mol